Calculated enthalpies of isomers (isolated molecules, 298.15 K)

C7H14N2S (±0.5 kcal/mol):

| isomer | ΔH relative to the lowest isomer listed (kcal/mol) |
| --- | --- |
| C1NC[C@@H]2CSCC[C@H]2N1 | 0.0 |
| C1C[C@@H]2NCSC[C@@H]2CN1 | 6.4 |
| C1C[C@@H]2CNN[C@H]2CCS1 | 24.5 |
| C=C[C@@H](N)S/C=C/N(C)C | 35.1 |

C10H10NOP (±0.6 kcal/mol):

| isomer | ΔH relative to the lowest isomer listed (kcal/mol) |
| --- | --- |
| CC(=O)C[P@@H]c1ccc(C#N)cc1 | 0.0 |
| CC(=O)[P@@H]Cc1ccc(C#N)cc1 | 1.0 |
| c1coc(C[P@@H]c2ccncc2)c1 | 15.1 |
| N#Cc1ccc([P@@H]C[C@@H]2CO2)cc1 | 30.1 |

C6H10O3S (±0.2 kcal/mol):

| isomer | ΔH relative to the lowest isomer listed (kcal/mol) |
| --- | --- |
| CS(=O)(=O)[C@@H]1C[C@H]1/C=C\O | 0.0 |
| CS(=O)(=O)[C@@H]1C[C@H]1/C=C/O | 3.5 |
| CS(=O)(=O)[C@@H]1C[C@@H]1/C=C/O | 3.6 |
| CS(=O)(=O)[C@@H]1C[C@@H]1/C=C\O | 3.9 |

C7H9ClO2 (±0.2 kcal/mol):

| isomer | ΔH relative to the lowest isomer listed (kcal/mol) |
| --- | --- |
| O=C(O)/C=C(\CCl)C1CC1 | 0.0 |
| O=C(O)/C=C(/CCl)C1CC1 | 0.1 |

C9H11NO (±0.5 kcal/mol):

| isomer | ΔH relative to the lowest isomer listed (kcal/mol) |
| --- | --- |
| N[C@@H]1C[C@H]1Oc1ccccc1 | 0.0 |
| CC(=O)/C=C/[C@@H]1C[C@H]1CC#N | 4.1 |
| COc1ccc([C@@H]2CN2)cc1 | 4.9 |
| COc1ccc(N2CC2)cc1 | 10.1 |
| C=CC[N@@]1C[C@@H]1c1ccco1 | 29.7 |
| CO[N@@]1C[C@@H]1c1ccccc1 | 34.7 |

C15H13NO (±0.7 kcal/mol):

| isomer | ΔH relative to the lowest isomer listed (kcal/mol) |
| --- | --- |
| N#Cc1cccc(OCCc2ccccc2)c1 | 0.0 |
| N#CCOc1cccc(Cc2ccccc2)c1 | 5.7 |
| C#CCc1cccnc1-c1ccc(OC)cc1 | 39.7 |

C6H13NO2S2 (±0.2 kcal/mol):

| isomer | ΔH relative to the lowest isomer listed (kcal/mol) |
| --- | --- |
| CO/C(CSC)=N/C[S@@](C)=O | 0.0 |
| CO/C(CSC)=N\C[S@@](C)=O | 5.5 |

C6H5NO3 (±0.5 kcal/mol):

| isomer | ΔH relative to the lowest isomer listed (kcal/mol) |
| --- | --- |
| O=C(O)c1ncccc1O | 0.0 |
| O=C(O)c1ccnc(O)c1 | 0.6 |
| 2-peroxycarboxypyridine (O=C(OO)c1ccccn1) | 73.0 |
| C#CCOC(=O)[C@@H](O)C#N | 74.8 |
| C#C[C@@H](O)C(=O)OCC#N | 75.4 |
| nitrooxybenzene (O=[N+]([O-])Oc1ccccc1) | 110.1 |